**Effects of one substituent (computed, gas phase, 298.15 K, from a machine-learned potential, ±0.5 kcal/mol)**

Bond dissociation enthalpy:

substituent: molecule | product | bond dissociation enthalpy (kcal/mol)
amino: C=Cc1cocc1N | C=Cc1co[c]c1N + [H] | 118.9
tert-butyl: C=Cc1cocc1C(C)(C)C | C=Cc1co[c]c1C(C)(C)C + [H] | 119.2
ethyl: C=Cc1cocc1CC | C=Cc1co[c]c1CC + [H] | 119.5
benzyl: C=Cc1cocc1Cc1ccccc1 | C=Cc1co[c]c1Cc1ccccc1 + [H] | 119.9
hydroxy: C=Cc1cocc1O | C=Cc1co[c]c1O + [H] | 120.7
acetoxy: C=Cc1cocc1OC(C)=O | C=Cc1co[c]c1OC(C)=O + [H] | 120.8
trifluoromethyl: C=Cc1cocc1C(F)(F)F | C=Cc1co[c]c1C(F)(F)F + [H] | 121.2
acetamido: C=Cc1cocc1NC(C)=O | C=Cc1co[c]c1NC(C)=O + [H] | 121.5

methoxycarbonyl: COC(=O)c1cc(Cl)ccn1 | COC(=O)c1cc(Cl)[c]cn1 + [H] | 115.3
isopropyl: CC(C)c1cc(Cl)ccn1 | CC(C)c1cc(Cl)[c]cn1 + [H] | 115.4
methylsulfonyl: CS(=O)(=O)c1cc(Cl)ccn1 | CS(=O)(=O)c1cc(Cl)[c]cn1 + [H] | 115.7
mercapto: Sc1cc(Cl)ccn1 | Sc1cc(Cl)[c]cn1 + [H] | 116.0
carboxy: O=C(O)c1cc(Cl)ccn1 | O=C(O)c1cc(Cl)[c]cn1 + [H] | 116.0
acetoxy: CC(=O)Oc1cc(Cl)ccn1 | CC(=O)Oc1cc(Cl)[c]cn1 + [H] | 116.1
nitro: O=[N+]([O-])c1cc(Cl)ccn1 | O=[N+]([O-])c1cc(Cl)[c]cn1 + [H] | 116.1
hydroxy: Oc1cc(Cl)ccn1 | Oc1cc(Cl)[c]cn1 + [H] | 116.5

Proton affinity:

substituent: molecule | product | proton affinity (kcal/mol)
carboxy: Cc1ccc(C(=O)O)nn1 | Cc1ccc(C(=O)O)n[nH+]1 | 215.7
chloro: Cc1ccc(Cl)nn1 | Cc1ccc(Cl)n[nH+]1 | 218.8
methoxycarbonyl: COC(=O)c1ccc(C)nn1 | COC(=O)c1ccc(C)[nH+]n1 | 222.1
mercapto: Cc1ccc(S)nn1 | Cc1ccc(S)n[nH+]1 | 223.7
acetoxy: CC(=O)Oc1ccc(C)nn1 | CC(=O)Oc1ccc(C)[nH+]n1 | 224.5
vinyl: C=Cc1ccc(C)nn1 | C=Cc1ccc(C)[nH+]n1 | 227.0
methoxy: COc1ccc(C)nn1 | COc1ccc(C)[nH+]n1 | 227.5
ethyl: CCc1ccc(C)nn1 | CCc1ccc(C)[nH+]n1 | 228.3